# Tautomeric equilibria (computed, gas phase, 298.15 K, machine-learned potential, ±0.6 kcal/mol)

tautomer A,tautomer B,ΔH (A to B) (kcal/mol),ΔG (A to B) (kcal/mol)
NC(=O)CCc1cccc(-c2ccccc2)c1,N=C(O)CCc1cccc(-c2ccccc2)c1,12.9,12.8
NC(=O)CCc1cccc(-c2ccccc2)c1,NC(O)=CCc1cccc(-c2ccccc2)c1,23.8,23.7
NC(=O)CCc1cccc(C(N)=O)c1,N=C(O)c1cccc(CC=C(N)O)c1,36.6,37.0
NC(=O)CCc1cccc(C(N)=O)c1,NC(=O)c1cccc(CC=C(N)O)c1,25.0,25.3
NC(=O)CCc1cccc(C(N)=O)c1,N=C(O)CCc1cccc(C(=N)O)c1,24.4,25.2
NC(=O)CCc1cccc(C(N)=O)c1,N=C(O)c1cccc(CCC(N)=O)c1,12.0,12.4
NC(=O)CCc1cccc(C2CC2)c1,NC(O)=CCc1cccc(C2CC2)c1,24.8,24.9
NC(=O)CCc1cccc(C2CC2)c1,N=C(O)CCc1cccc(C2CC2)c1,12.4,12.4
NC(=O)CCc1cccc(Cc2ccccc2)c1,N=C(O)CCc1cccc(Cc2ccccc2)c1,13.7,13.4
NC(=O)CCc1cccc(Cc2ccccc2)c1,NC(O)=CCc1cccc(Cc2ccccc2)c1,25.1,24.7